Electron affinities of radicals, calculated (isolated molecules, 298.15 K, from a machine-learned potential, ±3 kJ/mol)

radical,anion,electron affinity (kJ/mol)
O=C[C](NC(=O)c1ccccc1)C(F)(F)F,O=C[C-](NC(=O)c1ccccc1)C(F)(F)F,262.9
O=CC([N]C(=O)c1ccccc1)C(F)(F)F,O=CC([N-]C(=O)c1ccccc1)C(F)(F)F,366.2